Vibrations, computed (gas phase, harmonic)

**ON[C@]1(C(F)(F)F)C[C@H]2[C@@H]1CC[C@@H]2/C(Cl)=C\c1cnsn1, C12H13ClF3N3OS**

Vibrational wavenumbers, cm⁻¹: 16, 37, 49, 50, 58, 94, 114, 141, 166, 172, 186, 225, 239, 266, 279, 311, 323, 335, 350, 354, 377, 406, 460, 504, 530, 539, 573, 577, 608, 668, 672, 698, 712, 728, 732, 758, 787, 820, 827, 850, 863, 868, 874, 902, 914, 935, 952, 986, 1004, 1021, 1035, 1052, 1057, 1098, 1110, 1133, 1142, 1166, 1185, 1196, 1204, 1216, 1225, 1248, 1258, 1276, 1296, 1304, 1315, 1326, 1342, 1350, 1358, 1360, 1366, 1410, 1412, 1482, 1496, 1513, 1519, 1520, 1661, 3041, 3066, 3075, 3081, 3112, 3113, 3130, 3132, 3144, 3187, 3217, 3508, 3829
Zero-point energy: 659 kJ/mol
Entropy at 298.15 K (vibrations below 60 cm^-1 counted as 60): 592.5 J/(mol K)
Rotational constants (GHz): 0.382, 0.167, 0.131

**ON[C@]1(C(F)(F)F)CC[C@@H](Cl)CN1, C6H10ClF3N2O**

Vibrational wavenumbers, cm⁻¹: 59, 64, 108, 149, 175, 198, 244, 294, 319, 332, 349, 365, 380, 390, 461, 482, 537, 579, 592, 611, 669, 757, 763, 783, 858, 909, 930, 952, 959, 1013, 1054, 1081, 1101, 1131, 1169, 1197, 1217, 1227, 1258, 1266, 1287, 1314, 1346, 1353, 1375, 1382, 1403, 1405, 1474, 1482, 1488, 1496, 1525, 3044, 3065, 3071, 3106, 3108, 3124, 3130, 3495, 3545, 3830
Zero-point energy: 466 kJ/mol
Entropy at 298.15 K (vibrations below 60 cm^-1 counted as 60): 455.5 J/(mol K)
Rotational constants (GHz): 1.148, 0.515, 0.451

**ON[C@]1([C@H](O)c2ccns2)CN[C@H](/N=C\c2nnc[nH]2)[C@@H](Br)C1, C12H16BrN7O2S**

Vibrational wavenumbers, cm⁻¹: 24, 32, 53, 59, 64, 88, 97, 114, 130, 147, 159, 184, 188, 204, 235, 262, 275, 292, 302, 312, 323, 353, 390, 400, 427, 449, 502, 505, 544, 576, 601, 618, 639, 665, 670, 686, 710, 719, 752, 775, 798, 805, 833, 853, 857, 870, 884, 904, 922, 925, 939, 952, 955, 974, 980, 1028, 1029, 1044, 1060, 1062, 1070, 1097, 1109, 1140, 1148, 1187, 1189, 1212, 1220, 1231, 1247, 1255, 1287, 1306, 1311, 1328, 1350, 1368, 1370, 1381, 1386, 1394, 1396, 1405, 1438, 1444, 1454, 1466, 1480, 1494, 1509, 1544, 1556, 1560, 1688, 3036, 3053, 3056, 3058, 3117, 3128, 3145, 3145, 3198, 3215, 3279, 3363, 3472, 3499, 3786, 3829
Zero-point energy: 793 kJ/mol
Entropy at 298.15 K (vibrations below 60 cm^-1 counted as 60): 633.9 J/(mol K)
Rotational constants (GHz): 0.265, 0.131, 0.112